## Computed bond lengths and angles (isolated molecules, atoms numbered as in the SMILES, hydrogens last)

### CC(=O)CC(=O)Nc1cccc(C(F)(F)F)c1

bond,length (Å)
C1-C2,1.501
C2=O3,1.215
C2-C4,1.516
C4-C5,1.526
C5=O6,1.217
C5-N7,1.358
N7-C8,1.403
C8:C9,1.395
C9:C10,1.392
C10:C11,1.386
C11:C12,1.392
C12-C13,1.500
C13-F14,1.339
C13-F15,1.337
C13-F16,1.341
C12:C17,1.384
C17:C8,1.398

angle,value (degrees)
C1-C2-O3,121.6
C1-C2-C4,115.7
O3-C2-C4,122.6
C2-C4-C5,119.7
C4-C5-O6,119.3
C4-C5-N7,115.2
O6-C5-N7,125.5
C5-N7-C8,127.9
N7-C8-C9,123.8
N7-C8-C17,116.4
C9-C8-C17,119.7
C8-C9-C10,119.3
C9-C10-C11,121.4
C10-C11-C12,118.7

### CC(=O)CC(=O)Nc1cccc(Cl)c1

bond,length (Å)
C1-C2,1.501
C2=O3,1.215
C2-C4,1.516
C4-C5,1.526
C5=O6,1.216
C5-N7,1.358
N7-C8,1.403
C8:C9,1.395
C9:C10,1.391
C10:C11,1.389
C11:C12,1.388
C12-Cl13,1.732
C12:C14,1.384
C14:C8,1.398

angle,value (degrees)
C1-C2-O3,121.5
C1-C2-C4,115.7
O3-C2-C4,122.7
C2-C4-C5,119.7
C4-C5-O6,119.3
C4-C5-N7,115.1
O6-C5-N7,125.6
C5-N7-C8,128.0
N7-C8-C9,123.8
N7-C8-C14,116.2
C9-C8-C14,120.0
C8-C9-C10,119.0
C9-C10-C11,121.8
C10-C11-C12,118.2

### CC(=O)CC(=O)Nc1cccc(N(C)C)c1

bond,length (Å)
C1-C2,1.501
C2=O3,1.215
C2-C4,1.515
C4-C5,1.528
C5=O6,1.219
C5-N7,1.353
N7-C8,1.408
C8:C9,1.396
C9:C10,1.384
C10:C11,1.389
C11:C12,1.404
C12-N13,1.388
N13-C14,1.447
N13-C15,1.449
C12:C16,1.406
C16:C8,1.390

angle,value (degrees)
C1-C2-O3,121.6
C1-C2-C4,115.9
O3-C2-C4,122.5
C2-C4-C5,119.4
C4-C5-O6,118.8
C4-C5-N7,115.2
O6-C5-N7,126.0
C5-N7-C8,128.6
N7-C8-C9,116.5
N7-C8-C16,122.6
C9-C8-C16,120.9
C8-C9-C10,118.7
C9-C10-C11,121.4
C10-C11-C12,120.1

### CC(=O)CC(=O)Nc1cccc(S)c1

bond,length (Å)
C1-C2,1.502
C2=O3,1.215
C2-C4,1.515
C4-C5,1.526
C5=O6,1.217
C5-N7,1.356
N7-C8,1.404
C8:C9,1.397
C9:C10,1.386
C10:C11,1.389
C11:C12,1.393
C12-S13,1.763
C12:C14,1.395
C14:C8,1.394

angle,value (degrees)
C1-C2-O3,121.5
C1-C2-C4,115.7
O3-C2-C4,122.8
C2-C4-C5,119.9
C4-C5-O6,119.1
C4-C5-N7,115.2
O6-C5-N7,125.7
C5-N7-C8,128.2
N7-C8-C9,116.7
N7-C8-C14,123.1
C9-C8-C14,120.2
C8-C9-C10,119.8
C9-C10-C11,120.7
C10-C11-C12,119.2

### CC(=O)NCC(=O)Nc1cccc(Br)c1

bond,length (Å)
C1-C2,1.504
C2=O3,1.226
C2-N4,1.353
N4-C5,1.451
C5-C6,1.528
C6=O7,1.217
C6-N8,1.361
N8-C9,1.402
C9:C10,1.395
C10:C11,1.391
C11:C12,1.389
C12:C13,1.388
C13-Br14,1.890
C13:C15,1.383
C15:C9,1.399

angle,value (degrees)
C1-C2-O3,121.9
C1-C2-N4,116.5
O3-C2-N4,121.6
C2-N4-C5,121.9
N4-C5-C6,113.1
C5-C6-O7,121.4
C5-C6-N8,112.7
O7-C6-N8,125.9
C6-N8-C9,128.2
N8-C9-C10,123.7
N8-C9-C15,116.3
C10-C9-C15,120.0
C9-C10-C11,119.1
C10-C11-C12,121.7

### CC(=O)NCC(=O)Nc1cccc(C(C)=O)c1

bond,length (Å)
C1-C2,1.504
C2=O3,1.226
C2-N4,1.353
N4-C5,1.451
C5-C6,1.528
C6=O7,1.218
C6-N8,1.359
N8-C9,1.404
C9:C10,1.396
C10:C11,1.388
C11:C12,1.388
C12:C13,1.394
C13-C14,1.497
C14-C15,1.507
C14=O16,1.215
C13:C17,1.395
C17:C9,1.395

angle,value (degrees)
C1-C2-O3,122.1
C1-C2-N4,116.3
O3-C2-N4,121.6
C2-N4-C5,121.9
N4-C5-C6,113.1
C5-C6-O7,121.3
C5-C6-N8,112.8
O7-C6-N8,125.9
C6-N8-C9,128.1
N8-C9-C10,117.0
N8-C9-C17,123.2
C10-C9-C17,119.7
C9-C10-C11,120.3
C10-C11-C12,120.3